**Vibrations of CCc1c(F)c(S(N)(=O)=O)cc(B(O)O)c1NC(C)=O, C10H14BFN2O5S (computed, isolated molecules, harmonic)**

Vibrational wavenumbers, cm⁻¹: 39, 44, 50, 53, 68, 84, 86, 113, 118, 141, 168, 188, 210, 222, 234, 250, 282, 310, 325, 331, 334, 351, 376, 407, 441, 467, 497, 510, 522, 526, 558, 566, 583, 597, 620, 635, 646, 653, 668, 714, 731, 787, 791, 832, 884, 892, 935, 978, 990, 1006, 1026, 1048, 1052, 1061, 1092, 1100, 1144, 1201, 1225, 1252, 1269, 1276, 1294, 1321, 1355, 1386, 1402, 1405, 1415, 1426, 1460, 1475, 1486, 1494, 1501, 1510, 1522, 1546, 1592, 1633, 1639, 1776, 3044, 3053, 3056, 3120, 3125, 3134, 3162, 3172, 3186, 3537, 3585, 3658, 3844, 3885
Zero-point energy: 161.2 kcal/mol
Entropy at 298.15 K (vibrations below 60 cm^-1 counted as 60): 622.8 J/(mol K)
Rotational constants (GHz): 0.454, 0.227, 0.163